Computed reaction enthalpies from bond strengths (gas phase, 298.15 K, bond dissociation enthalpies in kJ/mol, ±2 kJ/mol)

COC(CC(F)F)OC + ammonia (N) -> NF + COC(CCF)OC
Broken: F-C in COC(CC(F)F)OC 509.8, N-H in ammonia (N) 448.6
Formed: F-N in NF 291.8, C-H in COC(CCF)OC 418.9
ΔH = 958.4 - 710.7 = 247.7 kJ/mol

CSCNC(=O)CS + ammonia (N) -> NCNC(=O)CS + methanethiol (CS)
Broken: C-S in CSCNC(=O)CS 280.9, N-H in ammonia (N) 448.6
Formed: C-N in NCNC(=O)CS 346.3, S-H in methanethiol (CS) 360.3
ΔH = 729.5 - 706.6 = 22.9 kJ/mol

C=C(C)CCCCl + hydrogen chloride (Cl) -> C=C(C)C(Cl)CCCl + hydrogen ([H][H])
Broken: C-H in C=C(C)CCCCl 367.0, Cl-H in hydrogen chloride (Cl) 431.1
Formed: C-Cl in C=C(C)C(Cl)CCCl 305.5, H-H in hydrogen ([H][H]) 435.4
ΔH = 798.1 - 740.9 = 57.2 kJ/mol